Relaxed molecules: calculated positions (bohr); atoms in the order of the SMILES, hydrogens last

## C#C/C=C\COO

Positions:
C1 1.209 3.144 3.381
C2 1.497 1.134 2.335
C3 1.882 -1.308 1.261
C4 0.864 -2.209 -0.874
C5 -0.856 -0.934 -2.721
O6 -1.612 1.543 -2.127
O7 -3.509 1.336 -0.167
H8 0.980 4.939 4.250
H9 3.111 -2.541 2.335
H10 1.347 -4.131 -1.387
H11 -2.524 -2.112 -3.042
H12 0.126 -0.735 -4.526
H13 -2.517 1.866 1.280

C3=C4 Z: C2 and C5 on the same side

## COC(=O)CSC(=O)CS

Positions:
C1 -5.972 -0.260 -1.644
O2 -4.504 0.128 0.598
C3 -2.327 -1.159 0.652
O4 -1.632 -2.574 -0.978
C5 -0.957 -0.613 3.104
S6 2.360 -1.264 2.942
C7 3.142 1.026 0.647
O8 1.608 2.465 -0.244
C9 5.879 0.997 -0.154
S10 6.240 -0.807 -3.043
H11 -6.466 -2.243 -1.841
H12 -4.905 0.339 -3.293
H13 -7.651 0.888 -1.407
H14 -1.722 -1.838 4.573
H15 -1.272 1.341 3.646
H16 6.510 2.932 -0.421
H17 7.060 0.066 1.250
H18 4.609 0.576 -4.390

## NC(=O)NC=O

Positions:
N1 -0.367 -0.109 2.774
C2 -1.576 -0.944 0.703
O3 -3.520 -2.149 0.669
N4 -0.399 -0.314 -1.614
C5 1.781 1.004 -2.022
O6 3.122 1.909 -0.398
H7 1.240 0.897 2.602
H8 -1.152 -0.503 4.451
H9 -1.351 -0.968 -3.125
H10 2.220 1.173 -4.040

## CC(=O)O/C=N/OC(=O)CCF

Positions:
C1 -2.979 -6.139 -5.039
C2 -2.157 -3.443 -5.148
O3 -2.127 -2.089 -6.953
O4 -1.384 -2.668 -2.777
C5 -0.551 -0.252 -2.586
N6 0.092 0.463 -0.389
O7 0.908 2.998 -0.571
C8 1.664 3.995 1.694
O9 2.387 6.136 1.684
C10 1.528 2.339 3.994
C11 2.428 3.789 6.284
F12 2.281 2.202 8.368
H13 -3.653 -6.716 -6.883
H14 -4.457 -6.351 -3.629
H15 -1.391 -7.309 -4.461
H16 -0.491 0.882 -4.283
H17 2.674 0.656 3.699
H18 -0.403 1.681 4.258
H19 4.381 4.396 6.079
H20 1.253 5.435 6.650

C5=N6 E: O4 and O7 on opposite sides